**Conformers, computed (gas phase, atoms numbered as in the SMILES, hydrogens last, from a machine-learned potential, ±0.4 kJ/mol)**

**CS[C@H](B(O)O)[C@@](C)(CBr)[C@]1(C)COc2nsnc21**

{"conformer": "1", "shape": "C1-S2-C3-B4 -85°; S2-C3-B4-O5 173°; C3-B4-O5-H24 -176°; C3-B4-O6-H25 -6°; S2-C3-C7-C8 179°", "relative_energy_kj_per_mol": 0.0}
{"conformer": "2", "shape": "C1-S2-C3-B4 -60°; S2-C3-B4-O5 -53°; C3-B4-O5-H24 179°; C3-B4-O6-H25 12°; S2-C3-C7-C8 -61°; hydrogen bond O6-H···N18 2.05 Å", "relative_energy_kj_per_mol": 4.2}
{"conformer": "3", "shape": "C1-S2-C3-B4 -72°; S2-C3-B4-O5 144°; C3-B4-O5-H24 -2°; C3-B4-O6-H25 9°; S2-C3-C7-C8 32°", "relative_energy_kj_per_mol": 10.1}

**CS[C@H](B(O)O)[C@@](C)(CBr)[C@@]1(C)COc2nsnc21**

{"conformer": "1", "shape": "C1-S2-C3-B4 56°; S2-C3-B4-O5 -121°; C3-B4-O5-H24 180°; C3-B4-O6-H25 -5°; S2-C3-C7-C8 -30°", "relative_energy_kj_per_mol": 0.0}
{"conformer": "2", "shape": "C1-S2-C3-B4 -92°; S2-C3-B4-O5 -95°; C3-B4-O5-H24 174°; C3-B4-O6-H25 -176°; S2-C3-C7-C8 -44°", "relative_energy_kj_per_mol": 10.1}
{"conformer": "3", "shape": "C1-S2-C3-B4 -143°; S2-C3-B4-O5 131°; C3-B4-O5-H24 8°; C3-B4-O6-H25 0°; S2-C3-C7-C8 -40°", "relative_energy_kj_per_mol": 10.5}
{"conformer": "4", "shape": "C1-S2-C3-B4 -66°; S2-C3-B4-O5 -35°; C3-B4-O5-H24 -178°; C3-B4-O6-H25 177°; S2-C3-C7-C8 43°", "relative_energy_kj_per_mol": 14.5}
{"conformer": "5", "shape": "C1-S2-C3-B4 -98°; S2-C3-B4-O5 92°; C3-B4-O5-H24 -172°; C3-B4-O6-H25 172°; S2-C3-C7-C8 -53°", "relative_energy_kj_per_mol": 19.3}

**Clc1cccc(CC[C@H]2CCCCc3ncncc3C2)c1**

{"conformer": "1", "shape": "C5-C6-C7-C8 96°; C6-C7-C8-C9 -176°; C7-C8-C9-C10 164°", "relative_energy_kj_per_mol": 0.0}
{"conformer": "2", "shape": "C5-C6-C7-C8 -103°; C6-C7-C8-C9 58°; C7-C8-C9-C10 138°", "relative_energy_kj_per_mol": 1.3}
{"conformer": "3", "shape": "C5-C6-C7-C8 -62°; C6-C7-C8-C9 -53°; C7-C8-C9-C10 172°", "relative_energy_kj_per_mol": 10.9}
{"conformer": "4", "shape": "C5-C6-C7-C8 -81°; C6-C7-C8-C9 -178°; C7-C8-C9-C10 171°", "relative_energy_kj_per_mol": 11.1}
{"conformer": "5", "shape": "C5-C6-C7-C8 91°; C6-C7-C8-C9 -174°; C7-C8-C9-C10 170°", "relative_energy_kj_per_mol": 12.3}

**CS(=O)(=O)[C@H]1CCNC[C@](CN)(NO)C1**

{"conformer": "1", "shape": "C1-S2-C5-C6 63°; C9-C10-C11-N12 -72°; C10-C11-N12-H29 158°; C9-C10-N13-O14 170°; C10-N13-O14-H32 106°", "relative_energy_kj_per_mol": 0.0}
{"conformer": "2", "shape": "C1-S2-C5-C6 -68°; C9-C10-C11-N12 175°; C10-C11-N12-H29 48°; C9-C10-N13-O14 -62°; C10-N13-O14-H32 -107°", "relative_energy_kj_per_mol": 2.7}
{"conformer": "3", "shape": "C1-S2-C5-C6 66°; C9-C10-C11-N12 -180°; C10-C11-N12-H29 -84°; C9-C10-N13-O14 61°; C10-N13-O14-H32 -131°", "relative_energy_kj_per_mol": 3.0}
{"conformer": "4", "shape": "C1-S2-C5-C6 -64°; C9-C10-C11-N12 -173°; C10-C11-N12-H29 -151°; C9-C10-N13-O14 69°; C10-N13-O14-H32 -130°", "relative_energy_kj_per_mol": 3.8}
{"conformer": "5", "shape": "C1-S2-C5-C6 63°; C9-C10-C11-N12 54°; C10-C11-N12-H29 155°; C9-C10-N13-O14 175°; C10-N13-O14-H32 103°; hydrogen bond O14-H···O3 2.28 Å", "relative_energy_kj_per_mol": 4.5}